## Vibrations (computed, isolated molecules, harmonic)

### C=C[C@H](COC)S/C=C/Oc1ccccc1, C13H16O2S

Harmonic vibrations (cm^-1): 24, 28, 37, 56, 68, 84, 103, 107, 150, 200, 219, 228, 267, 272, 324, 338, 352, 361, 388, 421, 495, 533, 565, 594, 623, 705, 718, 754, 770, 808, 832, 843, 882, 906, 916, 931, 958, 962, 983, 1000, 1018, 1022, 1044, 1045, 1074, 1099, 1144, 1163, 1172, 1176, 1190, 1195, 1216, 1239, 1249, 1273, 1283, 1306, 1325, 1326, 1332, 1356, 1415, 1461, 1481, 1492, 1500, 1509, 1524, 1530, 1640, 1643, 1678, 1683, 2977, 2997, 3021, 3054, 3062, 3138, 3144, 3171, 3176, 3177, 3185, 3192, 3200, 3208, 3215, 3230
Zero-point energy: 686.4 kJ/mol
Entropy at 298.15 K (vibrations below 60 cm^-1 counted as 60): 557.3 J/(mol K)
Rotational constants (GHz): 1.278, 0.180, 0.166

### C=C[C@H](COC)S/C=C\Oc1ccccc1, C13H16O2S

Harmonic vibrations (cm^-1): 12, 27, 38, 54, 66, 86, 119, 129, 151, 179, 186, 233, 265, 277, 312, 372, 407, 420, 432, 472, 508, 548, 575, 621, 659, 701, 703, 729, 752, 768, 804, 839, 876, 885, 896, 912, 942, 980, 981, 998, 1016, 1022, 1023, 1043, 1074, 1085, 1099, 1130, 1170, 1177, 1186, 1188, 1222, 1229, 1242, 1280, 1296, 1324, 1329, 1352, 1360, 1365, 1422, 1456, 1482, 1491, 1500, 1508, 1523, 1530, 1639, 1646, 1682, 1686, 2971, 2997, 3021, 3035, 3055, 3143, 3153, 3165, 3181, 3184, 3192, 3204, 3209, 3214, 3234, 3249
Zero-point energy: 687.3 kJ/mol
Entropy at 298.15 K (vibrations below 60 cm^-1 counted as 60): 553.0 J/(mol K)
Rotational constants (GHz): 1.185, 0.181, 0.174